## Enthalpies of homolysis (computed, gas phase, 298.15 K, some bonds left out, ±0.02 eV)

### C=COC(C=C)N(C)C

bond: radicals formed | enthalpy of homolysis (eV)
C-O: vinyl radical, [CH]=C + C=CC([O])N(C)C | 4.361
C-O: C=C[O] + C=C[CH]N(C)C | 2.132
C-C: C=CO[CH]N(C)C + vinyl radical, [CH]=C | 4.135
C-N: C=C[CH]OC=C + C[N]C | 2.921
C-N: C=COC(C=C)[N]C + methyl radical, [CH3] | 3.527
C-H: [CH]=COC(C=C)N(C)C + hydrogen atom, [H] | 4.977
C-H: C=[C]OC(C=C)N(C)C + hydrogen atom, [H] | 4.692
C-H: C=CO[C](C=C)N(C)C + hydrogen atom, [H] | 3.549
C-H: C=[C]C(OC=C)N(C)C + hydrogen atom, [H] | 4.754
C-H: [CH]=CC(OC=C)N(C)C + hydrogen atom, [H] | 4.841
C-H: [CH2]N(C)C(C=C)OC=C + hydrogen atom, [H] | 4.081

### C=COC(C=C)S(C)=O

C-O: C=C[O] + C=C[CH]S(C)=O | 2.145
C-C: C=CO[CH]S(C)=O + vinyl radical, [CH]=C | 4.304
C-S: C=C[CH]OC=C + C[S]=O | 1.556
C-S: C=COC(C=C)[S]=O + methyl radical, [CH3] | 2.402
C-H: [CH]=COC(C=C)S(C)=O + hydrogen atom, [H] | 4.932
C-H: C=[C]OC(C=C)S(C)=O + hydrogen atom, [H] | 4.763
C-H: C=CO[C](C=C)S(C)=O + hydrogen atom, [H] | 3.656
C-H: C=[C]C(OC=C)S(C)=O + hydrogen atom, [H] | 4.721
C-H: [CH]=CC(OC=C)S(C)=O + hydrogen atom, [H] | 4.851
C-H: [CH2]S(=O)C(C=C)OC=C + hydrogen atom, [H] | 4.408